**Calculated conformers (gas phase, atoms numbered as in the SMILES, hydrogens last, ±0.1 kcal/mol)**

C=Cn1nc(S(C)(=O)=O)cc1NC(=O)[C@@]1(NN)CCCSC1:

conformer	shape	energy above the lowest (kcal/mol)
1	C1-C2-N3-N4 -3°; N4-C5-S6-C7 9°; C10-C11-N12-C13 -3°; C11-N12-C13-O14 -1°; N12-C13-C15-N16 166°	0.00
2	C1-C2-N3-N4 -149°; N4-C5-S6-C7 46°; C10-C11-N12-C13 4°; C11-N12-C13-O14 6°; N12-C13-C15-N16 47°; C13 on C15 equatorial; N16 on C15 axial	2.41
3	C1-C2-N3-N4 156°; N4-C5-S6-C7 -55°; C10-C11-N12-C13 110°; C11-N12-C13-O14 11°; N12-C13-C15-N16 170°	2.73
4	C1-C2-N3-N4 -4°; N4-C5-S6-C7 40°; C10-C11-N12-C13 -14°; C11-N12-C13-O14 1°; N12-C13-C15-N16 174°; hydrogen bond N17-H···O14 2.15 Å	3.74
5	C1-C2-N3-N4 -147°; N4-C5-S6-C7 46°; C10-C11-N12-C13 5°; C11-N12-C13-O14 5°; N12-C13-C15-N16 -159°	5.02

C=Cn1nc(S)nc1C(F)(F)F:

conformer	shape	energy above the lowest (kcal/mol)
1	C1-C2-N3-N4 0°; N4-C5-S6-H16 -179°; N7-C8-C9-F10 120°	0.00
2	C1-C2-N3-N4 0°; N4-C5-S6-H16 0°; N7-C8-C9-F10 0°	0.08
3	C1-C2-N3-N4 180°; N4-C5-S6-H16 -180°; N7-C8-C9-F10 121°	2.81
4	C1-C2-N3-N4 -179°; N4-C5-S6-H16 0°; N7-C8-C9-F10 120°	2.86

16
C=Cn1nc(S)nc1C(F)(F)F conformer 1, 0.00 kcal/mol
C 2.0335 -1.5300 1.1382
C 1.5376 -0.6814 0.2453
N 0.1920 -0.2623 0.2564
N -0.6876 -0.7006 1.1920
C -1.8024 -0.0779 0.8525
S -3.2715 -0.2999 1.7643
N -1.7072 0.7332 -0.2384
C -0.4457 0.5854 -0.5753
C 0.2116 1.2698 -1.7377
F 1.2274 2.0397 -1.3282
F 0.7217 0.3762 -2.5942
F -0.6485 2.0269 -2.3888
H 3.0726 -1.8079 1.0729
H 1.4192 -1.9423 1.9224
H 2.1173 -0.2468 -0.5528
H -3.9701 0.5179 0.9713

16
C=Cn1nc(S)nc1C(F)(F)F conformer 2, 0.08 kcal/mol
C -0.7789 1.3998 -2.1042
C 0.1381 0.7678 -1.3812
N -0.1588 0.1253 -0.1627
N -1.4144 0.1132 0.3553
C -1.2543 -0.5704 1.4753
S -2.5381 -0.9226 2.5981
N 0.0140 -1.0016 1.7193
C 0.6611 -0.5445 0.6721
C 2.1294 -0.7336 0.4272
F 2.6858 -1.4291 1.3979
F 2.3436 -1.3737 -0.7291
F 2.7549 0.4469 0.3394
H -1.8078 1.4503 -1.7867
H -0.4827 1.8712 -3.0269
H 1.1755 0.6955 -1.6641
H -3.4674 -0.2945 1.8702

16
C=Cn1nc(S)nc1C(F)(F)F conformer 3, 2.81 kcal/mol
C -1.7698 -0.3333 -1.8440
C -0.4937 -0.6434 -1.6461
N 0.3026 -0.3471 -0.5167
N 1.5918 -0.7877 -0.5578
C 2.0826 -0.3839 0.5967
S 3.7390 -0.7075 1.0367
N 1.2053 0.2888 1.3893
C 0.1105 0.2904 0.6611
C -1.1628 0.9350 1.1289
F -1.5597 1.8960 0.2873
F -0.9960 1.4762 2.3198
F -2.1571 0.0437 1.2124
H -2.3843 0.2039 -1.1444
H -2.2175 -0.6439 -2.7742
H 0.0925 -1.1848 -2.3708
H 3.6167 -0.1022 2.2217

16
C=Cn1nc(S)nc1C(F)(F)F conformer 4, 2.86 kcal/mol
C -1.9963 -1.4499 -0.3704
C -0.7897 -1.4925 0.1835
N 0.1728 -0.4599 0.2401
N 1.3489 -0.7656 0.8613
C 2.0363 0.3556 0.7635
S 3.6484 0.5770 1.3873
N 1.3945 1.3693 0.1253
C 0.2402 0.8234 -0.1847
C -0.8332 1.5785 -0.9152
F -1.1374 0.9901 -2.0779
F -1.9592 1.6408 -0.1949
F -0.4400 2.8105 -1.1696
H -2.5986 -2.3424 -0.3167
H -2.4121 -0.5911 -0.8657
H -0.4062 -2.3735 0.6721
H 3.7315 -0.6704 1.8620

C=Cn1nc([N+](=O)[O-])c(C#N)c1[N+](=O)[O-]:

conformer	shape	energy above the lowest (kcal/mol)
1	C1-C2-N3-N4 4°; N4-C5-N6-O7 -4°; C9-C12-N13-O14 161°	0.00
2	C1-C2-N3-N4 -144°; N4-C5-N6-O7 -3°; C9-C12-N13-O14 46°	3.13

18
C=Cn1nc([N+](=O)[O-])c(C#N)c1[N+](=O)[O-] conformer 1, 0.00 kcal/mol
C -1.8432 1.4131 -2.0955
C -1.6997 1.1483 -0.8030
N -0.5612 0.4439 -0.3124
N 0.4147 0.1120 -1.1633
C 1.2859 -0.5668 -0.4484
N 2.4934 -1.0694 -1.0770
O 2.6185 -0.8985 -2.2739
O 3.2810 -1.6275 -0.3280
C 0.9064 -0.7175 0.8970
C 1.5798 -1.3692 1.9618
N 2.1271 -1.8955 2.8347
C -0.3011 -0.0411 0.9310
N -1.1505 0.1441 2.0856
O -1.9815 1.0413 2.0504
O -0.9468 -0.6134 3.0152
H -2.7190 1.9545 -2.4140
H -1.1122 1.1088 -2.8273
H -2.3917 1.4328 -0.0330

18
C=Cn1nc([N+](=O)[O-])c(C#N)c1[N+](=O)[O-] conformer 2, 3.13 kcal/mol
C -0.2502 -1.8058 2.3847
C 0.1068 -0.5507 2.1530
N 0.1477 0.0290 0.8557
N 1.1215 0.9179 0.6077
C 1.0095 1.1977 -0.6733
N 1.9043 2.1602 -1.2866
O 2.7099 2.7201 -0.5696
O 1.7562 2.3180 -2.4896
C -0.0297 0.4902 -1.3094
C -0.4950 0.5334 -2.6484
N -0.9085 0.5483 -3.7288
C -0.5575 -0.2441 -0.2666
N -1.7481 -1.0668 -0.2979
O -1.8614 -1.8026 -1.2632
O -2.5400 -0.9313 0.6203
H -0.5365 -2.4918 1.6021
H -0.2630 -2.1655 3.4007
H 0.4341 0.1440 2.9091

C=Cn1ncc(C(=O)OC(C)(C)C)n1:

conformer	shape	energy above the lowest (kcal/mol)
1	C1-C2-N3-N4 0°; C5-C6-C7-O8 0°; C6-C7-O9-C10 -180°; C7-O9-C10-C11 62°	0.00
2	C1-C2-N3-N4 180°; C5-C6-C7-O8 0°; C6-C7-O9-C10 -180°; C7-O9-C10-C11 62°	0.05
3	C1-C2-N3-N4 -1°; C5-C6-C7-O8 179°; C6-C7-O9-C10 -180°; C7-O9-C10-C11 -180°	0.56
4	C1-C2-N3-N4 180°; C5-C6-C7-O8 -180°; C6-C7-O9-C10 -180°; C7-O9-C10-C11 62°	0.57

C=Cn1ncc2nc(C(C)(C)CO)nc(N(C)c3ncns3)c21:

conformer	shape	energy above the lowest (kcal/mol)
1	C1-C2-N3-N4 -7°; N7-C8-C9-C10 -121°; C8-C9-C12-O13 -63°; C9-C12-O13-H36 69°; N14-C15-N16-C17 -28°; hydrogen bond O13-H···N7 2.12 Å	0.00
2	C1-C2-N3-N4 8°; N7-C8-C9-C10 -117°; C8-C9-C12-O13 -64°; C9-C12-O13-H36 68°; N14-C15-N16-C17 27°; hydrogen bond O13-H···N7 2.11 Å	0.36
3	C1-C2-N3-N4 143°; N7-C8-C9-C10 115°; C8-C9-C12-O13 64°; C9-C12-O13-H36 -67°; N14-C15-N16-C17 -25°; hydrogen bond O13-H···N7 2.09 Å	0.79
4	C1-C2-N3-N4 -146°; N7-C8-C9-C10 116°; C8-C9-C12-O13 64°; C9-C12-O13-H36 -68°; N14-C15-N16-C17 24°; hydrogen bond O13-H···N7 2.09 Å	0.92
5	C1-C2-N3-N4 -8°; N7-C8-C9-C10 91°; C8-C9-C12-O13 -71°; C9-C12-O13-H36 54°; N14-C15-N16-C17 -29°; hydrogen bond O13-H···N14 2.00 Å	1.43

C=Cn1nnc(C#C[C@@]2(F)C[C@@H]3[C@@H](F)[C@@H](C(F)F)C[C@@]3(Cl)C2)n1:

conformer	shape	energy above the lowest (kcal/mol)
1	C1-C2-N3-N4 179°; C13-C15-C16-F17 65°	0.00
2	C1-C2-N3-N4 -180°; C13-C15-C16-F17 66°	0.11
3	C1-C2-N3-N4 -179°; C13-C15-C16-F17 66°	0.19
4	C1-C2-N3-N4 -2°; C13-C15-C16-F17 66°	0.73
5	C1-C2-N3-N4 2°; C13-C15-C16-F17 66°	0.83